Conformers, computed (gas phase, atoms numbered as in the SMILES, hydrogens last, machine-learned potential, ±0.1 kcal/mol):

CC(=O)OCSSCCCl:

conformer: shape, energy above the lowest (kcal/mol)
- 1: C1-C2-O4-C5 -177°; C2-O4-C5-S6 171°; O4-C5-S6-S7 -85°; C5-S6-S7-C8 99°; S6-S7-C8-C9 -66°, 0.00
- 2: C1-C2-O4-C5 -177°; C2-O4-C5-S6 78°; O4-C5-S6-S7 76°; C5-S6-S7-C8 88°; S6-S7-C8-C9 69°, 0.08
- 3: C1-C2-O4-C5 -177°; C2-O4-C5-S6 76°; O4-C5-S6-S7 82°; C5-S6-S7-C8 97°; S6-S7-C8-C9 -59°, 0.40
- 4: C1-C2-O4-C5 -177°; C2-O4-C5-S6 83°; O4-C5-S6-S7 -129°; C5-S6-S7-C8 88°; S6-S7-C8-C9 56°, 0.60
- 5: C1-C2-O4-C5 -176°; C2-O4-C5-S6 80°; O4-C5-S6-S7 75°; C5-S6-S7-C8 -85°; S6-S7-C8-C9 -175°, 0.88

NS(=O)(=O)c1ccoc1NC(=O)Nc1cncc2ccccc12:

- 1: H24-N1-S2-O3 89°; N1-S2-C5-C6 89°; O8-C9-N10-C11 -132°; C9-N10-C11-O12 10°; N10-C11-N13-C14 -1°; hydrogen bond N1-H···O12 2.01 Å, 0.00
- 2: H24-N1-S2-O3 149°; N1-S2-C5-C6 -68°; O8-C9-N10-C11 11°; C9-N10-C11-O12 175°; N10-C11-N13-C14 -180°; hydrogen bond N10-H···O4 2.04 Å, 2.99
- 3: H24-N1-S2-O3 110°; N1-S2-C5-C6 69°; O8-C9-N10-C11 -15°; C9-N10-C11-O12 -173°; N10-C11-N13-C14 180°; hydrogen bond N10-H···O3 2.04 Å, 3.03
- 4: H24-N1-S2-O3 -17°; N1-S2-C5-C6 67°; O8-C9-N10-C11 2°; C9-N10-C11-O12 179°; N10-C11-N13-C14 180°; hydrogen bond N10-H···O3 2.03 Å, 3.08
- 5: H24-N1-S2-O3 -53°; N1-S2-C5-C6 82°; O8-C9-N10-C11 -65°; C9-N10-C11-O12 3°; N10-C11-N13-C14 176°; hydrogen bond N10-H···O3 2.09 Å, 4.79

CO[C@@H]1CC[C@@H]2OCC[C@]2(OC(F)(F)F)CS1:

- 1: C1-O2-C3-C4 -166°; C9-C10-O11-C12 -48°; C10-O11-C12-F13 -163°, 0.00
- 2: C1-O2-C3-C4 -165°; C9-C10-O11-C12 -174°; C10-O11-C12-F13 -55°, 1.76
- 3: C1-O2-C3-C4 -165°; C9-C10-O11-C12 -69°; C10-O11-C12-F13 167°, 1.81
- 4: C1-O2-C3-C4 -87°; C9-C10-O11-C12 -83°; C10-O11-C12-F13 46°, 3.45
- 5: C1-O2-C3-C4 -83°; C9-C10-O11-C12 -47°; C10-O11-C12-F13 -42°, 3.58